**Calculated enthalpies of homolysis (isolated molecules, 298.15 K, ±2 kJ/mol)**

CC(=O)OCC(=O)SCC(C)(C)C:

bond	radicals formed	enthalpy of homolysis (kJ/mol)
C-H	[CH2]C(C)(C)CSC(=O)COC(C)=O + hydrogen atom, [H]	431
C-O	acetyl radical, C[C]=O + CC(C)(C)CSC(=O)C[O]	419
C-H	[CH2]C(=O)OCC(=O)SCC(C)(C)C + hydrogen atom, [H]	413
C-H	CC(=O)OCC(=O)S[CH]C(C)(C)C + hydrogen atom, [H]	404
C-C	methyl radical, [CH3] + CC(C)(C)CSC(=O)CO[C]=O	403
C-H	CC(=O)O[CH]C(=O)SCC(C)(C)C + hydrogen atom, [H]	384
C-C	C[C](C)CSC(=O)COC(C)=O + methyl radical, [CH3]	364
C-C	[CH2]SC(=O)COC(C)=O + tert-butyl radical, C[C](C)C	348
C-O	CC([O])=O + [CH2]C(=O)SCC(C)(C)C	343
C-C	[CH2]OC(C)=O + CC(C)(C)CS[C]=O	338
C-S	CC(=O)OCC(=O)[S] + [CH2]C(C)(C)C	336
C-S	CC(=O)OC[C]=O + CC(C)(C)C[S]	320

CC(=O)SCB(O)O:

bond	radicals formed	enthalpy of homolysis (kJ/mol)
B-O	CC(=O)SC[B]O + hydroxyl radical, [OH]	629
O-H	CC(=O)SCB([O])O + hydrogen atom, [H]	483
C-B	[CH2]SC(C)=O + O[B]O	425
C-H	[CH2]C(=O)SCB(O)O + hydrogen atom, [H]	405
C-H	CC(=O)S[CH]B(O)O + hydrogen atom, [H]	383
C-C	methyl radical, [CH3] + O=[C]SCB(O)O	360
C-S	CC(=O)[S] + [CH2]B(O)O	322
C-S	acetyl radical, C[C]=O + OB(O)C[S]	322

CC(=O)SCBr:

bond	radicals formed	enthalpy of homolysis (kJ/mol)
C-H	[CH2]C(=O)SCBr + hydrogen atom, [H]	407
C-H	CC(=O)S[CH]Br + hydrogen atom, [H]	398
C-C	methyl radical, [CH3] + O=[C]SCBr	352
C-S	acetyl radical, C[C]=O + [S]CBr	314
C-S	CC(=O)[S] + [CH2]Br	312
C-Br	[CH2]SC(C)=O + bromine atom, [Br]	260

CC(=O)SCC(C)(C)C:

bond	radicals formed	enthalpy of homolysis (kJ/mol)
C-H	[CH2]C(C)(C)CSC(C)=O + hydrogen atom, [H]	429
C-H	[CH2]C(=O)SCC(C)(C)C + hydrogen atom, [H]	406
C-H	CC(=O)S[CH]C(C)(C)C + hydrogen atom, [H]	401
C-C	C[C](C)CSC(C)=O + methyl radical, [CH3]	360
C-C	methyl radical, [CH3] + CC(C)(C)CS[C]=O	349
C-C	[CH2]SC(C)=O + tert-butyl radical, C[C](C)C	343
C-S	CC(=O)[S] + [CH2]C(C)(C)C	330
C-S	acetyl radical, C[C]=O + CC(C)(C)C[S]	316